## Reaction enthalpies from bond strengths (calculated, gas phase, 298.15 K, bond dissociation enthalpies in kJ/mol, machine-learned potential, ±2 kJ/mol)

C=C(C)CCN=O + BrBr -> O=NCBr + C=C(C)CBr; broken C-C in C=C(C)CCN=O 195, Br-Br in BrBr 192; formed C-Br in O=NCBr 155, C-Br in C=C(C)CBr 243; ΔH 387 - 398 = -11 kJ/mol